Molecules heated until they break, 1.5 ps at each temperature, computed

| SMILES | first breaks at (K) | bonds broken | pieces |
| --- | --- | --- | --- |
| N#CC12CC(P)(C1)C2 | none up to 4000 | none | C6H8NP |
| BB/C=C/PC(OO/N=N/C(F)(F)N=[N+]=[N-])POOCl | 1800 | C–N, C–P, N=N and 2 O–O | C3H7B2OP, CF2N, N2O, PHO, N2 (nitrogen) and ClO |
| CC(C)(Br)OC12CC3CC(C#C/C=C/SSP)(CC(C=CC(F)(F)NCl)(C3)C1)C2 | 3200 | Br–C, 2 C–C, C–H and C–O | C17H19ClF2NPS2, C3H6O and HBr |
| FC(F)(OOP)c1cscc1C(F)(F)OOP | 1800 | C–C and 2 O–O | C5H4F2O2PS, CF2O and PH2O |
| CO[PH]1=N[PH](CF)=N[PH](OOC(=O)OC(F)(F)F)=N1 | 2500 | C–O and O–O | C2H8FN3O2P3, CF3O and CO2 (carbon dioxide) |
| CC(C)(C)c1c(F)cc2ccc3c(C(=O)Br)cc(O)c4ccc1c2c43 | 4000 | Br–C, 2 C–C and 2 C–H | C19H11FO, CH3, CO, Br and 2 H |
| OSSPSc1ccc2c(c1)C1(SPSSO)c3ccc(SPSSO)cc3C2(SPSSO)c2cc(SPSSO)ccc21 | 2500 | P–S | C20H18O4P5S13 and HS2O |
| FC(F)(NP)[SiH]1O[SiH2]O[Si](C(F)(F)NP)(C(F)(F)NP)O1 | 2500 | C–F, C–Si and N–P | C2H9F5N2O3P2Si3, CHFN and H2P |
| PC#CSSC1CC12CC2SSC#CP | 3200 | 3 C–C, 2 P–H and 2 S–S | C4H5S, C3H3PS2, C2HPS and H |
| O=C(O)OOOCC1CC1 | 1800 | O–O | C4H7O2 and CHO3 |
| BC1CC12CC2C(=O)C#CC(=O)O | none up to 4000 | none | C9H9BO3 |
| Nc1cc2ccc3cccc4ccc(c1BC=O)c2c34 | 2500 | B–C and C–H | C16H12BN and CO |
| COC(=O)/C=C/c1ccc(-c2cccc(NNC=O)c2)cc1 | 3200 | N–N | C16H14NO2 and CH2NO |
| NBC12CC(BN)(C1)C2 | 4000 | 3 C–C | C3H7BN and C2H5BN |
| OC#CC12C3C4C1C1(C#CO)C2C3(C#CO)C41C#CO | 3200 | 5 C–C | C12H6O3 and C4H2O |
| COSNC(F)(F)C1COCCOC(NC#N)CO1 | 3200 | C–N and 2 C–O | C7H11F2NO4S, CH3 and CHN2 |
| C=C/N=N/C(F)(F)[Si]([SiH2]CC#N)(PNC(=O)C12CC3CC(CC(C3)C1)C2)C(=O)NOC(F)(F)F | 3200 | C–H, 2 C–N, C–Si and N–O | C16H22F5N3O3PSi2, C2H2, N2 and H |
| CC(C)(Br)SSC12CC(N(N=NC#C/C=C/C#N)C(C)(C)C34CC([SiH3])(C3)C4)(C1)C2 | 3200 | Br–C, 3 C–C, C–N, N–N and S–S | C12H18BrNSSi, C3H6S, C5H2N, CH3 and N2 |
| C=Cc1csc(C=C)c1 | none up to 4000 | none | C8H8S |
| ONN1BNBN(NO)B1 | 4000 | 3 B–N, N–H, N–N and N–O | B2H2N, H2NO, BH2N, H2O (water) and N2 |

* * *

SMILES                                                                                                                          first breaks at (K)  bonds broken                      pieces
CC(C)(Br)SSC(C)(C)[Si]1(C(C)(C)SSC(C)(C)Br)O[SiH2]O[Si](C(C)(C)SSC(C)(C)Br)(C(C)(C)SSC(C)(C)Br)O1                               2500                 C–H, C–Si and S–S                 C21H43Br3O3S7Si3 and C3H7BrS
BrS/N=N/C[SiH]1O[SiH2]O[SiH](C/N=N/SBr)O1                                                                                       2500                 C–N and N–S                       C2H8BrN2O3SSi3, SBr and N2 (nitrogen)
C1CCC(SS[SiH2]SSC2CCCCC2)CC1                                                                                                    3200                 C–S                               C6H13S4Si and C6H11
FC(F)(F)S[PH]1=NP(SC(F)(F)F)(SC(F)(F)F)=NP(SC(F)(F)F)(SC(F)(F)F)=N1                                                             4000                 3 C–F, C–S, 3 N–P, P–H and 4 P–S  CF3NPS, 2 CF3S, PHNF, CF2S, CF2 (difluorocarbene) and 2 other small pieces
O=[N+]([O-])C12C3([N+](=O)[O-])C4([N+](=O)[O-])C1([N+](=O)[O-])C1([N+](=O)[O-])C2([N+](=O)[O-])C3([N+](=O)[O-])C41[N+](=O)[O-]  2500                 3 C–N                             C8N5O10 and 3 NO2
CC(C)(PC12CC(C(=O)O)(C1)C2)SNO                                                                                                  3200                 C–S, N–H and N–O                  C9H14O2P, H2O (water) and NS
CC(C)(C(=O)OC#N)C1COCCOC(C(C)(C)C(=O)OC#N)CO1                                                                                   3200                 2 C–C, 2 C–H and 2 C–O            C12H20O3, 2 CHNO and 2 CO
O=C/C=C/OC(F)(F)C1CC12CC2C(F)(F)O/C=C/C=O                                                                                       4000                 4 C–C, C–F, C–H and C–O           C6H6F2O2, C4H3F2O, C2H2, CO (carbon monoxide) and H
[N-]=[N+]=NBCC12C3C4C1C1(CBN=[N+]=[N-])C4(CBN=[N+]=[N-])C3C21CBN=[N+]=[N-]                                                      1800                 B–C and N=N                       C12H16B4N10 and N2
Pc1ccc2c(c1)C1c3ccccc3C2(P)c2ccc(P)cc21                                                                                         4000                 C–C and P–H                       C20H16P3 and H
BC12CC3CC(NC(=O)NCl)(C1)CC(C(N)=O)(C3)C2                                                                                        3200                 B–C, Cl–N, C–C and C–N            C11H16N2O, CHNO, BH2 and Cl
COC(F)(F)Cc1ccc2c(c1)C1(CC(F)(F)OC)c3ccccc3C2(CC(F)(F)OC)c2ccc(CC(F)(F)OC)cc21                                                  4000                 C~C, 3 C–C, C–H and C–O           C27H22F4O2, C3H4F2O, CF2O, CH3 and H

* * *

| SMILES | first breaks at (K) | bonds broken | pieces |
| --- | --- | --- | --- |
| C=CN1BN(C(=O)OC(=O)/C=C/c2ccccc2)B(OOCl)N(P)B1SC#CF | 2500 | B–N, N–P and O–O | C14H13B3FN3O4PS and ClO |
| O=S(=O)(C1CCCCC1)C12CC3CC(CC(C3)C1)C2 | 3200 | 2 C–C and 2 C–S | C10H15, C6H11 and SO2 (sulfur dioxide) |
| BCOc1c(N)cc(SNO)c2c(C(=O)C(=O)OC(F)(F)F)c(BC)ccc12 | 3200 | 2 B–H, C–H, C–S, N–H and N–O | C15H13B2F3NO4, H2O (water) and NS |
| O=S(=O)(SSC(F)(F)F)SSC(F)(F)F | 1800 | 2 S–S | 2 CF3S2 and SO2 |
| CC(C)(C)OC(=O)c1c(F)sc(C(=O)OC(=O)NBN)c1[N+](=O)[O-] | 2500 | C–O | C7H4BFN3O7S and C4H9 |
| FC12C3C4C1C1(F)C4(F)C3(F)C21F | none up to 4000 | none | C8H3F5 |
| c1ccc([SiH2]C[SiH2][SiH](C[SiH2]c2ccccc2)C[SiH2]c2ccccc2)cc1 | 4000 | C–H, 2 C–Si and 3 Si–H | C7H12Si3, 2 C7H7Si and 2 H2 |
| CC(C)(C1CC1)[SiH](CC(=O)NNO)[SiH2]C(=O)O | 3200 | 3 C–C, 2 C–H, C–N, C–O, C–Si, 2 N–H, N–O, 2 Si–H and Si–Si | C6H9Si, SiH3O, CH3, H2O (water), 2 CO and 4 other small pieces |